**Computed isomers of C11H15Br2F3O3S (gas phase, 298.15 K, from a machine-learned potential, ±1.3 kJ/mol)**

isomer,relative enthalpy (kJ/mol)
FC(F)(F)O[C@@]1(O[C@H]2CCCC[C@@H](Br)S2)CO[C@H](Br)C1,0
FC(F)(F)O[C@@]1(O[C@@H]2CCCC[C@H](Br)S2)CO[C@H](Br)C1,2
FC(F)(F)O[C@@]1(O[C@H]2CCCC[C@@H](Br)S2)CO[C@@H](Br)C1,3
FC(F)(F)O[C@@]1(O[C@@H]2CCCC[C@H](Br)S2)CO[C@@H](Br)C1,3